Geometry, computed (gas phase, Å, at the energy minimum):

**N#C/C=C/C=N, C4H4N2**

10
C4H4N2
H 0.483 -1.701 0.618
N -2.530 2.508 -0.177
H -1.548 -0.387 0.805
C 0.969 -0.908 0.044
C -1.080 0.408 0.240
H 2.581 -1.879 -0.149
H 0.653 1.081 -0.774
C 0.179 0.291 -0.208
N 2.162 -0.987 -0.402
C -1.871 1.572 0.003

Rotational constants (GHz): 29.872, 1.443, 1.377

**N#C/C=C\C=N, C4H4N2**

10
C4H4N2
N -0.530 0.977 -2.003
H -0.612 -0.025 2.356
C -0.600 0.479 0.303
C -0.045 0.300 -1.035
C -0.170 -0.188 1.385
C 0.891 -1.147 1.325
H -0.049 0.749 -2.871
N 1.749 -1.924 1.288
H -1.404 1.196 0.395
H 0.770 -0.417 -1.143

Rotational constants (GHz): 9.866, 2.076, 1.715

**NN1CCO[C@@H](Cc2ccccc2)C1, C11H16N2O**

30
C11H16N2O
N 0.587 -0.395 -2.399
C 0.194 2.523 2.754
C 0.705 -0.196 2.548
C -1.781 -0.793 -2.651
H -1.121 0.833 -0.749
H -2.539 -1.408 -3.131
H -2.277 -0.310 1.135
H -1.964 0.259 -2.896
C -0.362 0.350 1.837
H 2.196 -1.606 -2.394
H -1.042 -1.560 1.139
C -1.220 -0.501 0.943
H 0.616 -1.670 -0.709
H -0.245 -2.263 -2.941
N 1.883 -0.756 -2.866
H -0.280 -0.992 -4.183
C 1.258 1.966 3.458
H 1.879 2.588 4.086
C -0.396 -1.186 -3.119
H -0.013 3.581 2.834
H -1.438 2.158 1.413
H 2.330 0.161 3.902
H 0.904 -1.258 2.474
C -0.971 -0.234 -0.533
H 2.517 -0.015 -2.595
H 1.166 0.003 -0.440
C -0.607 1.720 1.952
C 0.436 -0.611 -0.968
O -1.927 -0.991 -1.255
C 1.510 0.603 3.354

Rotational constants (GHz): 1.396, 0.367, 0.328

**O=COC[C@@H]1CCCNC1, C7H13NO2**

23
C7H13NO2
N 1.847 0.866 0.280
C 1.783 0.448 1.675
H -0.952 -0.058 1.776
H 0.232 -0.906 -0.897
C 0.519 1.114 -0.261
H -2.262 -0.887 -0.739
C 1.037 -0.873 1.766
C -0.356 -0.740 1.159
H 2.414 1.697 0.192
H 1.267 1.192 2.303
H -2.190 0.825 -0.257
H 1.603 -1.631 1.220
H -0.870 -1.703 1.157
H -1.590 -0.033 -4.087
C -0.282 -0.182 -0.260
O -1.599 -1.665 -2.879
H -0.037 1.862 0.330
C -1.611 -0.484 -3.092
O -1.658 0.481 -2.170
C -1.680 0.031 -0.799
H 0.968 -1.192 2.806
H 0.615 1.499 -1.276
H 2.799 0.340 2.053

Rotational constants (GHz): 2.878, 0.717, 0.659

**[SiH3]/N=C/C=C/Br, C3H6BrNSi**

12
C3H6BrNSi
N 0.416 -0.388 -1.012
H -1.049 1.278 2.256
H 0.793 -2.782 0.095
C -0.046 0.070 0.082
Si 0.946 -2.035 -1.177
C -0.489 1.456 0.212
H 2.362 -2.028 -1.579
H 0.139 -2.678 -2.227
H -0.143 -0.540 0.992
C -0.966 1.899 1.376
H -0.411 2.091 -0.659
Br -1.552 3.657 1.641

Rotational constants (GHz): 23.473, 0.409, 0.404

**[SiH3]/N=C\C=C/Br, C3H6BrNSi**

12
C3H6BrNSi
C -0.776 -0.352 0.633
H -0.187 -1.241 0.443
H 1.704 -1.464 -0.874
H 1.826 -0.008 -2.773
Si 1.873 -0.055 -1.303
N 0.682 1.061 -0.727
C -1.851 -0.496 1.413
H -0.951 1.774 0.252
Br -3.028 0.892 1.887
C -0.333 0.904 0.023
H 3.177 0.426 -0.820
H -2.136 -1.442 1.845

Rotational constants (GHz): 9.476, 0.548, 0.521